Calculated vibrations (gas phase, harmonic)

**O=C(O)CONc1c[nH]nn1, C4H6N4O3**

Harmonic vibrations (cm^-1): 37, 61, 88, 111, 154, 272, 324, 383, 439, 501, 514, 595, 649, 666, 678, 725, 778, 822, 867, 882, 986, 1032, 1046, 1052, 1077, 1132, 1147, 1179, 1264, 1296, 1310, 1330, 1356, 1437, 1460, 1467, 1524, 1626, 1835, 3057, 3113, 3316, 3479, 3671, 3773
Zero-point energy: 326.0 kJ/mol
Entropy at 298.15 K (vibrations below 60 cm^-1 counted as 60): 414.4 J/(mol K)
Rotational constants (GHz): 2.917, 0.611, 0.535

**O=C(O)COc1conc1COc1ccccc1, C12H11NO5**

Harmonic vibrations (cm^-1): 26, 27, 34, 53, 72, 100, 105, 168, 186, 222, 240, 278, 294, 381, 419, 451, 479, 499, 514, 533, 577, 616, 622, 637, 651, 673, 702, 739, 764, 779, 830, 855, 866, 875, 898, 911, 929, 978, 998, 1014, 1040, 1045, 1053, 1076, 1101, 1107, 1144, 1166, 1171, 1195, 1234, 1259, 1278, 1285, 1309, 1329, 1333, 1359, 1404, 1433, 1462, 1478, 1492, 1509, 1534, 1554, 1639, 1652, 1660, 1836, 3028, 3065, 3089, 3127, 3186, 3192, 3202, 3213, 3220, 3298, 3772
Zero-point energy: 577.3 kJ/mol
Entropy at 298.15 K (vibrations below 60 cm^-1 counted as 60): 532.8 J/(mol K)
Rotational constants (GHz): 0.653, 0.247, 0.190

**O=C(O)COc1nc(CCl)c(CCO)s1, C8H10ClNO4S**

Harmonic vibrations (cm^-1): 24, 34, 41, 45, 65, 85, 103, 134, 182, 214, 252, 280, 309, 328, 344, 376, 411, 472, 505, 524, 562, 592, 616, 645, 663, 670, 684, 759, 781, 862, 880, 932, 952, 957, 1054, 1080, 1090, 1109, 1154, 1167, 1207, 1222, 1260, 1284, 1296, 1305, 1335, 1360, 1374, 1394, 1421, 1438, 1465, 1475, 1499, 1514, 1577, 1611, 1845, 3018, 3050, 3089, 3102, 3113, 3115, 3152, 3180, 3775, 3813
Zero-point energy: 485.8 kJ/mol
Entropy at 298.15 K (vibrations below 60 cm^-1 counted as 60): 535.1 J/(mol K)
Rotational constants (GHz): 0.598, 0.305, 0.255

**O=C(O)COc1nc(S(=O)(=O)c2ccccc2)nn1CO, C11H11N3O6S**

Harmonic vibrations (cm^-1): 12, 19, 25, 41, 66, 76, 97, 122, 131, 150, 185, 213, 221, 265, 277, 314, 327, 348, 357, 406, 436, 454, 491, 502, 521, 555, 567, 587, 621, 626, 650, 657, 692, 700, 720, 747, 770, 772, 826, 863, 879, 951, 998, 1006, 1014, 1015, 1017, 1045, 1060, 1098, 1103, 1114, 1116, 1176, 1180, 1194, 1196, 1201, 1275, 1298, 1325, 1327, 1340, 1346, 1350, 1405, 1419, 1443, 1449, 1463, 1471, 1481, 1505, 1516, 1544, 1588, 1632, 1636, 1821, 3074, 3088, 3153, 3169, 3186, 3197, 3204, 3212, 3217, 3741, 3765
Zero-point energy: 612.6 kJ/mol
Entropy at 298.15 K (vibrations below 60 cm^-1 counted as 60): 591.2 J/(mol K)
Rotational constants (GHz): 0.384, 0.221, 0.182